Binding of pairs of molecules (computed, gas phase, best geometry found, against the relaxed molecules far apart, ±0.004 eV):

pair,interaction energy (eV),closest contact
C[C@@H](S)C#N with benzonitrile (N#Cc1ccccc1),-0.351,H···N 2.30 Å
C/C(Br)=C/C#N with hydrogen bromide (Br),-0.209,N···H 2.07 Å
C=C(C)/C=C/S with acetone (CC(C)=O),-0.256,H···O 2.32 Å
OCSSCF with benzene (c1ccccc1),-0.206,H···C 2.71 Å
COCP with fluoroform (FC(F)F),-0.192,O···H 2.39 Å
O[C@@H]([SiH3])CCl with dimethylamine (CNC),-0.408,H···N 1.80 Å

23
C[C@@H](S)C#N and N#Cc1ccccc1, interaction energy -0.351 eV
C 0.26 0.17 3.90
C 0.35 1.58 3.32
S 2.06 2.07 2.94
C -0.50 1.72 2.13
N -1.18 1.80 1.20
H 0.63 -0.56 3.18
H 0.86 0.11 4.80
H -0.78 -0.07 4.14
H 0.01 2.31 4.05
H 2.29 1.07 2.08
N 1.58 -0.60 0.67
C 0.97 -0.65 -0.32
C 0.23 -0.73 -1.54
C 0.65 -1.61 -2.55
C -0.07 -1.67 -3.73
C -1.20 -0.87 -3.91
C -1.61 -0.00 -2.91
C -0.90 0.08 -1.72
H 1.52 -2.22 -2.39
H 0.25 -2.35 -4.51
H -1.75 -0.93 -4.84
H -2.48 0.62 -3.05
H -1.20 0.75 -0.93

12
C/C(Br)=C/C#N and Br, interaction energy -0.209 eV
C 1.56 -1.66 -1.18
C 0.58 -0.92 -0.35
Br -0.15 -1.89 1.09
C 0.21 0.35 -0.56
C -0.72 1.05 0.25
N -1.47 1.65 0.89
H 1.93 -1.03 -1.99
H 1.10 -2.55 -1.61
H 2.40 -1.99 -0.57
H 0.65 0.89 -1.39
Br -3.42 3.42 3.19
H -2.66 2.69 2.23

24
C=C(C)/C=C/S and CC(C)=O, interaction energy -0.256 eV
C -0.72 -0.20 2.52
C 0.46 -0.32 1.90
C 1.44 -1.39 2.28
C 0.82 0.61 0.82
C 1.97 0.56 0.14
S 2.45 1.60 -1.17
H -1.42 0.58 2.24
H -1.01 -0.87 3.32
H 2.38 -0.95 2.62
H 1.67 -2.04 1.44
H 1.04 -2.00 3.09
H 0.09 1.37 0.58
H 2.72 -0.19 0.37
H 1.27 2.22 -1.33
C -0.43 -0.16 -2.78
C -1.21 0.72 -1.85
C -2.27 0.06 -1.01
O -0.99 1.91 -1.76
H 0.21 0.43 -3.42
H 0.20 -0.82 -2.17
H -1.10 -0.79 -3.37
H -3.00 -0.44 -1.66
H -2.77 0.79 -0.39
H -1.81 -0.71 -0.39